Bond dissociation enthalpies, computed (isolated molecules, 298.15 K, machine-learned potential, ±0.02 eV)

CC(C)(O)CC(N)=O

bond: radicals formed; bond dissociation enthalpy (eV)
C-C: [CH3] (methyl radical) + C[C](O)CC(N)=O; 3.687
C-O: C[C](C)CC(N)=O + [OH] (hydroxyl radical); 4.296
C-C: C[C](C)O + [CH2]C(N)=O; 3.707
C-C: [CH2]C(C)(C)O + N[C]=O; 3.944
C-N: CC(C)(O)C[C]=O + [NH2] (amino radical); 4.352
C-H: [CH2]C(C)(O)CC(N)=O + [H] (hydrogen atom); 4.467
O-H: CC(C)([O])CC(N)=O + [H] (hydrogen atom); 4.690
C-H: CC(C)(O)[CH]C(N)=O + [H] (hydrogen atom); 4.179
N-H: CC(C)(O)CC([NH])=O + [H] (hydrogen atom); 4.922

COc1cc(=O)cco1

C-O: [CH3] (methyl radical) + [O]c1cc(=O)cco1; 2.636
C-O: C[O] (methoxy radical) + O=c1c[c]occ1; 4.653
C-H: [CH2]Oc1cc(=O)cco1 + [H] (hydrogen atom); 4.345
C-H: COc1[c]c(=O)cco1 + [H] (hydrogen atom); 5.054
C-H: COc1cc(=O)[c]co1 + [H] (hydrogen atom); 5.073
C-H: COc1cc(=O)c[c]o1 + [H] (hydrogen atom); 4.925

C#CCC(=C)O

C-C: [C]#C + [CH2]C(=C)O; 4.870
C-C: C#C[CH2] + C=[C]O; 3.911
C-O: C#CC[C]=C + [OH] (hydroxyl radical); 4.792
C-H: [C]#CCC(=C)O + [H] (hydrogen atom); 5.792
C-H: C#C[CH]C(=C)O + [H] (hydrogen atom); 3.521
C-H: [CH]=C(O)CC#C + [H] (hydrogen atom); 4.935
O-H: C#CCC(=C)[O] + [H] (hydrogen atom); 3.680

CC1(NO)CCCCC1

C-C: [CH3] (methyl radical) + ON[C]1CCCCC1; 3.678
C-N: C[C]1CCCCC1 + [NH]O; 3.031
N-O: CC1([NH])CCCCC1 + [OH] (hydroxyl radical); 2.741
C-H: [CH2]C1(NO)CCCCC1 + [H] (hydrogen atom); 4.427
N-H: CC1([N]O)CCCCC1 + [H] (hydrogen atom); 3.533
O-H: CC1(N[O])CCCCC1 + [H] (hydrogen atom); 3.207
C-H: CC1(NO)[CH]CCCC1 + [H] (hydrogen atom); 4.313
C-H: CC1(NO)C[CH]CCC1 + [H] (hydrogen atom); 4.280
C-H: CC1(NO)CC[CH]CC1 + [H] (hydrogen atom); 4.290

CC(=O)OCBC1CO1

C-C: [CH3] (methyl radical) + O=[C]OCBC1CO1; 4.077
C-O: C[C]=O (acetyl radical) + [O]CBC1CO1; 4.166
C-O: CC([O])=O + [CH2]BC1CO1; 3.391
C-B: [CH2]OC(C)=O + [BH]C1CO1; 4.378
C-B: [BH]COC(C)=O + [CH]1CO1; 4.690
C-H: [CH2]C(=O)OCBC1CO1 + [H] (hydrogen atom); 4.269
C-H: CC(=O)O[CH]BC1CO1 + [H] (hydrogen atom); 3.642
B-H: CC(=O)OC[B]C1CO1 + [H] (hydrogen atom); 4.550
C-H: CC(=O)OCB[C]1CO1 + [H] (hydrogen atom); 3.628
C-H: CC(=O)OCBC1[CH]O1 + [H] (hydrogen atom); 4.463

CCN1CC1N(C)C

C-C: [CH3] (methyl radical) + [CH2]N1CC1N(C)C; 3.740
C-N: [CH2]C (ethyl radical) + CN(C)C1C[N]1; 3.508
C-N: CCN1[CH]C1 + C[N]C; 3.810
C-N: CCN1CC1[N]C + [CH3] (methyl radical); 3.336
C-H: [CH2]CN1CC1N(C)C + [H] (hydrogen atom); 4.435
C-H: C[CH]N1CC1N(C)C + [H] (hydrogen atom); 4.102
C-H: CCN1[CH]C1N(C)C + [H] (hydrogen atom); 4.453
C-H: CCN1C[C]1N(C)C + [H] (hydrogen atom); 4.276
C-H: [CH2]N(C)C1CN1CC + [H] (hydrogen atom); 4.013

CSCC(=O)CCN

C-S: [CH3] (methyl radical) + NCCC(=O)C[S]; 3.266
C-S: C[S] + [CH2]C(=O)CCN; 2.938
C-C: [CH2]SC + NCC[C]=O; 3.343
C-C: CSC[C]=O + [CH2]CN; 3.747
C-C: [CH2]C(=O)CSC + [CH2]N; 3.380
C-N: [CH2]CC(=O)CSC + [NH2] (amino radical); 3.763
C-H: [CH2]SCC(=O)CCN + [H] (hydrogen atom); 4.100
C-H: CS[CH]C(=O)CCN + [H] (hydrogen atom); 3.671
C-H: CSCC(=O)[CH]CN + [H] (hydrogen atom); 4.058
C-H: CSCC(=O)C[CH]N + [H] (hydrogen atom); 3.990
N-H: CSCC(=O)CC[NH] + [H] (hydrogen atom); 4.374

CN(C)CC(N)CN

C-N: [CH3] (methyl radical) + C[N]CC(N)CN; 3.376
C-N: C[N]C + [CH2]C(N)CN; 3.468
C-C: [CH2]N(C)C + N[CH]CN; 3.209
C-N: CN(C)C[CH]CN + [NH2] (amino radical); 3.808
C-C: CN(C)C[CH]N + [CH2]N; 3.242
C-N: [CH2]C(N)CN(C)C + [NH2] (amino radical); 3.748
C-H: [CH2]N(C)CC(N)CN + [H] (hydrogen atom); 4.025
C-H: CN(C)[CH]C(N)CN + [H] (hydrogen atom); 4.032
C-H: CN(C)C[C](N)CN + [H] (hydrogen atom); 3.909
N-H: CN(C)CC([NH])CN + [H] (hydrogen atom); 4.387
C-H: CN(C)CC(N)[CH]N + [H] (hydrogen atom); 3.994
N-H: CN(C)CC(N)C[NH] + [H] (hydrogen atom); 4.319